# Conformers, computed (gas phase, atoms numbered as in the SMILES, hydrogens last, ±0.1 kcal/mol)

## O=C(Cc1cccs1)O/N=C/C(F)(F)F

| conformer | shape | relative energy (kcal/mol) |
| --- | --- | --- |
| 1 | O1-C2-C3-C4 -104°; C2-C3-C4-C5 -114°; O1-C2-O9-N10 -175°; C2-O9-N10-C11 -174°; N10-C11-C12-F13 -1° | 0.00 |
| 2 | O1-C2-C3-C4 -102°; C2-C3-C4-C5 62°; O1-C2-O9-N10 -175°; C2-O9-N10-C11 -174°; N10-C11-C12-F13 1° | 0.12 |
| 3 | O1-C2-C3-C4 -100°; C2-C3-C4-C5 86°; O1-C2-O9-N10 3°; C2-O9-N10-C11 178°; N10-C11-C12-F13 1° | 0.35 |
| 4 | O1-C2-C3-C4 -98°; C2-C3-C4-C5 91°; O1-C2-O9-N10 5°; C2-O9-N10-C11 -179°; N10-C11-C12-F13 124° | 0.37 |

## O=C(Cc1cccs1)O/N=C/CCl

| conformer | shape | relative energy (kcal/mol) |
| --- | --- | --- |
| 1 | O1-C2-C3-C4 -102°; C2-C3-C4-C5 92°; O1-C2-O9-N10 3°; C2-O9-N10-C11 178°; N10-C11-C12-Cl13 -120° | 0.00 |
| 2 | O1-C2-C3-C4 -101°; C2-C3-C4-C5 61°; O1-C2-O9-N10 -178°; C2-O9-N10-C11 -174°; N10-C11-C12-Cl13 118° | 0.14 |
| 3 | O1-C2-C3-C4 101°; C2-C3-C4-C5 -76°; O1-C2-O9-N10 -4°; C2-O9-N10-C11 -177°; N10-C11-C12-Cl13 -120° | 0.14 |
| 4 | O1-C2-C3-C4 -104°; C2-C3-C4-C5 61°; O1-C2-O9-N10 -176°; C2-O9-N10-C11 -170°; N10-C11-C12-Cl13 -121° | 0.15 |
| 5 | O1-C2-C3-C4 106°; C2-C3-C4-C5 -73°; O1-C2-O9-N10 -2°; C2-O9-N10-C11 -173°; N10-C11-C12-Cl13 -120° | 0.21 |

## O=C(Cc1cccs1)O/N=C\CCl

| conformer | shape | relative energy (kcal/mol) |
| --- | --- | --- |
| 1 | O1-C2-C3-C4 -131°; C2-C3-C4-C5 85°; O1-C2-O9-N10 -2°; C2-O9-N10-C11 168°; N10-C11-C12-Cl13 -174° | 0.00 |
| 2 | O1-C2-C3-C4 -98°; C2-C3-C4-C5 76°; O1-C2-O9-N10 -176°; C2-O9-N10-C11 -176°; N10-C11-C12-Cl13 179° | 0.23 |
| 3 | O1-C2-C3-C4 118°; C2-C3-C4-C5 -87°; O1-C2-O9-N10 3°; C2-O9-N10-C11 -169°; N10-C11-C12-Cl13 -119° | 0.63 |
| 4 | O1-C2-C3-C4 -146°; C2-C3-C4-C5 -101°; O1-C2-O9-N10 -3°; C2-O9-N10-C11 170°; N10-C11-C12-Cl13 107° | 0.71 |

## O=C(Cc1cccs1)O/N=C/Cl

| conformer | shape | relative energy (kcal/mol) |
| --- | --- | --- |
| 1 | O1-C2-C3-C4 -101°; C2-C3-C4-C5 -107°; O1-C2-O9-N10 -176°; C2-O9-N10-C11 -173° | 0.00 |
| 2 | O1-C2-C3-C4 -103°; C2-C3-C4-C5 79°; O1-C2-O9-N10 1°; C2-O9-N10-C11 173° | 0.04 |

18
O=C(Cc1cccs1)O/N=C/Cl conformer 1, 0.00 kcal/mol
O 2.8686 1.0384 0.8152
C 1.7002 0.8454 0.9644
C 1.0671 -0.5078 1.1904
C 0.4550 -1.0339 -0.0754
C -0.8706 -1.1343 -0.3952
C -1.0854 -1.6673 -1.6956
C 0.0840 -1.9545 -2.3386
S 1.4453 -1.5856 -1.3700
O 0.8751 1.9457 0.8708
N -0.4759 1.6698 1.1518
C -1.1563 2.7090 0.8949
Cl -2.8388 2.6656 1.1676
H 0.3004 -0.4505 1.9568
H 1.8731 -1.1536 1.5308
H -1.6566 -0.8252 0.2771
H -2.0587 -1.8274 -2.1318
H 0.2191 -2.3674 -3.3235
H -0.7457 3.6334 0.5103

18
O=C(Cc1cccs1)O/N=C/Cl conformer 2, 0.04 kcal/mol
O 2.1697 0.4980 1.4798
C 1.0239 0.1852 1.4004
C 0.4885 -1.1863 1.0572
C 0.0107 -1.2314 -0.3645
C 0.7703 -1.3528 -1.4954
C -0.0051 -1.3140 -2.6860
C -1.3388 -1.1630 -2.4346
S -1.6530 -1.0640 -0.7560
O -0.0428 1.0308 1.5800
N 0.3644 2.3564 1.8497
C -0.6789 3.0785 1.8605
Cl -0.5132 4.7447 2.1794
H 1.3046 -1.8897 1.1996
H -0.3196 -1.4387 1.7420
H 1.8444 -1.4615 -1.4703
H 0.4058 -1.3970 -3.6797
H -2.1482 -1.1117 -3.1422
H -1.6828 2.7165 1.6800

## O=C(Cc1cccs1)O/N=C\Cl

| conformer | shape | relative energy (kcal/mol) |
| --- | --- | --- |
| 1 | O1-C2-C3-C4 -100°; C2-C3-C4-C5 102°; O1-C2-O9-N10 3°; C2-O9-N10-C11 177° | 0.00 |
| 2 | O1-C2-C3-C4 -97°; C2-C3-C4-C5 100°; O1-C2-O9-N10 5°; C2-O9-N10-C11 179° | 0.02 |
| 3 | O1-C2-C3-C4 -105°; C2-C3-C4-C5 83°; O1-C2-O9-N10 4°; C2-O9-N10-C11 -179° | 0.10 |
| 4 | O1-C2-C3-C4 -111°; C2-C3-C4-C5 -94°; O1-C2-O9-N10 1°; C2-O9-N10-C11 173° | 0.25 |
| 5 | O1-C2-C3-C4 -124°; C2-C3-C4-C5 -104°; O1-C2-O9-N10 -1°; C2-O9-N10-C11 172° | 0.35 |

18
O=C(Cc1cccs1)O/N=C\Cl conformer 1, 0.00 kcal/mol
O -0.5301 0.1782 -2.6307
C 0.2048 -0.1064 -1.7399
C 0.1175 -1.3181 -0.8416
C -0.5048 -0.9765 0.4801
C -1.7881 -1.2353 0.8740
C -2.0695 -0.7674 2.1867
C -0.9906 -0.1610 2.7618
S 0.3638 -0.1510 1.7146
O 1.2877 0.6430 -1.3341
N 1.4072 1.8359 -2.0482
C 2.3673 2.5408 -1.6113
Cl 3.4192 2.1516 -0.3150
H -0.5060 -2.0484 -1.3503
H 1.1157 -1.7329 -0.7067
H -2.5007 -1.7439 0.2420
H -3.0237 -0.8762 2.6774
H -0.9194 0.2827 3.7401
H 2.5496 3.4851 -2.0991

18
O=C(Cc1cccs1)O/N=C\Cl conformer 2, 0.02 kcal/mol
O -1.0909 1.1366 -2.1204
C -0.1719 1.0296 -1.3727
C 0.8254 -0.1041 -1.3163
C 0.4465 -1.0986 -0.2588
C -0.1955 -2.2916 -0.4416
C -0.4329 -2.9843 0.7773
C 0.0334 -2.2992 1.8614
S 0.7555 -0.8144 1.4095
O 0.1498 1.9270 -0.3771
N -0.7914 2.9508 -0.2622
C -0.4845 3.7587 0.6666
Cl 0.8910 3.6757 1.6865
H 0.8126 -0.5915 -2.2876
H 1.8195 0.3016 -1.1322
H -0.4852 -2.6561 -1.4158
H -0.9228 -3.9429 0.8442
H -0.0072 -2.5853 2.8984
H -1.1514 4.5879 0.8409

18
O=C(Cc1cccs1)O/N=C\Cl conformer 3, 0.10 kcal/mol
O -0.6837 1.7158 1.9983
C -0.3084 0.6555 1.6095
C 1.0948 0.2933 1.1815
C 1.1911 0.1891 -0.3124
C 1.3711 1.2097 -1.2052
C 1.3732 0.7657 -2.5554
C 1.1933 -0.5839 -2.6589
S 1.0163 -1.3151 -1.1225
O -1.1023 -0.4592 1.4567
N -2.4457 -0.1934 1.7222
C -3.1568 -1.2367 1.5980
Cl -2.6123 -2.8056 1.1740
H 1.3776 -0.6472 1.6524
H 1.7509 1.0804 1.5434
H 1.4946 2.2384 -0.9010
H 1.5036 1.4153 -3.4066
H 1.1582 -1.1848 -3.5514
H -4.2154 -1.1373 1.7773

18
O=C(Cc1cccs1)O/N=C\Cl conformer 4, 0.25 kcal/mol
O -0.1936 2.6637 -1.2154
C -0.0053 1.4893 -1.1831
C -1.0380 0.3993 -1.3597
C -1.2770 -0.3507 -0.0839
C -0.6847 -1.5124 0.3260
C -1.1035 -1.9184 1.6216
C -2.0042 -1.0520 2.1712
S -2.3462 0.2533 1.1192
O 1.2138 0.8890 -0.9589
N 2.2301 1.8197 -0.7476
C 3.3129 1.2541 -0.4055
Cl 3.5696 -0.4277 -0.1905
H -0.6819 -0.2996 -2.1159
H -1.9445 0.8781 -1.7209
H 0.0329 -2.0469 -0.2785
H -0.7564 -2.8100 2.1193
H -2.4909 -1.1161 3.1292
H 4.1669 1.8872 -0.2264

## O=C(Cc1cccs1)O/N=C/[SiH3]

| conformer | shape | relative energy (kcal/mol) |
| --- | --- | --- |
| 1 | O1-C2-C3-C4 -102°; C2-C3-C4-C5 -112°; O1-C2-O9-N10 -177°; C2-O9-N10-C11 -174° | 0.00 |
| 2 | O1-C2-C3-C4 103°; C2-C3-C4-C5 -90°; O1-C2-O9-N10 -4°; C2-O9-N10-C11 -179° | 0.05 |